# Conformers, computed (gas phase, atoms numbered as in the SMILES, hydrogens last, machine-learned potential, ±0.1 kcal/mol)

## CP(C)c1ccc(CC#N)cc1

conformer: shape, ΔE (kcal/mol)
1: C1-P2-C4-C5 -130°; C6-C7-C8-C9 -94°, 0.00
2: C1-P2-C4-C5 42°; C6-C7-C8-C9 -89°, 0.32
3: C1-P2-C4-C5 -42°; C6-C7-C8-C9 -88°, 0.51

## C=C[C@H](O/C=C/C(C)(C)C)c1ccc(Cl)cc1

1: C1-C2-C3-O4 -124°; C2-C3-O4-C5 166°; C3-O4-C5-C6 2°; C5-C6-C7-C8 -121°; C2-C3-C11-C12 -88°, 0.00
2: C1-C2-C3-O4 -124°; C2-C3-O4-C5 172°; C3-O4-C5-C6 161°; C5-C6-C7-C8 -119°; C2-C3-C11-C12 -90°, 1.24
3: C1-C2-C3-O4 -122°; C2-C3-O4-C5 67°; C3-O4-C5-C6 -164°; C5-C6-C7-C8 -122°; C2-C3-C11-C12 111°, 1.36

## O/C=C(\O)CC(F)F

1: H9-O1-C2-C3 -1°; C2-C3-O4-H11 150°; C2-C3-C5-C6 -114°; C3-C5-C6-F7 -177°, 0.00
2: H9-O1-C2-C3 -178°; C2-C3-O4-H11 1°; C2-C3-C5-C6 -113°; C3-C5-C6-F7 -174°, 0.89
3: H9-O1-C2-C3 -2°; C2-C3-O4-H11 143°; C2-C3-C5-C6 -115°; C3-C5-C6-F7 -57°, 0.98
4: H9-O1-C2-C3 151°; C2-C3-O4-H11 -2°; C2-C3-C5-C6 -13°; C3-C5-C6-F7 67°, 2.38
5: H9-O1-C2-C3 150°; C2-C3-O4-H11 -1°; C2-C3-C5-C6 -105°; C3-C5-C6-F7 174°, 2.50

## O=C(O)/C=C/[C@H]1C[C@H]1CCO

1: O1-C2-O3-H12 0°; O1-C2-C4-C5 -2°; C4-C5-C6-C7 148°; C7-C8-C9-C10 149°; C8-C9-C10-O11 177°, 0.00
2: O1-C2-O3-H12 0°; O1-C2-C4-C5 0°; C4-C5-C6-C7 147°; C7-C8-C9-C10 -90°; C8-C9-C10-O11 64°, 0.04
3: O1-C2-O3-H12 0°; O1-C2-C4-C5 179°; C4-C5-C6-C7 147°; C7-C8-C9-C10 150°; C8-C9-C10-O11 177°, 0.61
4: O1-C2-O3-H12 0°; O1-C2-C4-C5 11°; C4-C5-C6-C7 10°; C7-C8-C9-C10 158°; C8-C9-C10-O11 -62°, 0.88
5: O1-C2-O3-H12 1°; O1-C2-C4-C5 -179°; C4-C5-C6-C7 1°; C7-C8-C9-C10 152°; C8-C9-C10-O11 60°, 1.15

## O=C(O)/C=C\[C@H]1C[C@H]1CCO

1: O1-C2-O3-H12 0°; O1-C2-C4-C5 14°; C4-C5-C6-C7 -175°; C7-C8-C9-C10 145°; C8-C9-C10-O11 46°; hydrogen bond O11-H···O1 2.17 Å, 0.00
2: O1-C2-O3-H12 0°; O1-C2-C4-C5 -1°; C4-C5-C6-C7 149°; C7-C8-C9-C10 -90°; C8-C9-C10-O11 64°, 0.59
3: O1-C2-O3-H12 0°; O1-C2-C4-C5 2°; C4-C5-C6-C7 149°; C7-C8-C9-C10 151°; C8-C9-C10-O11 63°, 0.65
4: O1-C2-O3-H12 0°; O1-C2-C4-C5 -165°; C4-C5-C6-C7 172°; C7-C8-C9-C10 165°; C8-C9-C10-O11 -65°, 1.48
5: O1-C2-O3-H12 1°; O1-C2-C4-C5 -166°; C4-C5-C6-C7 177°; C7-C8-C9-C10 142°; C8-C9-C10-O11 45°, 2.41

## O=C(O)/C=C\[C@H]1C[C@@H]1CCO

1: O1-C2-O3-H12 0°; O1-C2-C4-C5 15°; C4-C5-C6-C7 165°; C7-C8-C9-C10 -144°; C8-C9-C10-O11 81°; hydrogen bond O11-H···O1 1.99 Å, 0.00
2: O1-C2-O3-H12 0°; O1-C2-C4-C5 18°; C4-C5-C6-C7 172°; C7-C8-C9-C10 -123°; C8-C9-C10-O11 -49°; hydrogen bond O11-H···O1 2.09 Å, 1.67
3: O1-C2-O3-H12 0°; O1-C2-C4-C5 -169°; C4-C5-C6-C7 163°; C7-C8-C9-C10 -151°; C8-C9-C10-O11 74°, 1.87
4: O1-C2-O3-H12 0°; O1-C2-C4-C5 1°; C4-C5-C6-C7 149°; C7-C8-C9-C10 87°; C8-C9-C10-O11 -66°, 2.78
5: O1-C2-O3-H12 -172°; O1-C2-C4-C5 -143°; C4-C5-C6-C7 162°; C7-C8-C9-C10 -158°; C8-C9-C10-O11 60°; hydrogen bond O3-H···O11 1.89 Å, 3.73